Computed conformers (isolated molecules, atoms numbered as in the SMILES, hydrogens last, from a machine-learned potential, ±0.1 kcal/mol)

**C=CCO[C@@H](C=C)c1ccc(Cl)cc1**

| conformer | shape | ΔE (kcal/mol) |
| --- | --- | --- |
| 1 | C1-C2-C3-O4 125°; C2-C3-O4-C5 -66°; C3-O4-C5-C6 174°; O4-C5-C6-C7 1°; O4-C5-C8-C9 127° | 0.00 |
| 2 | C1-C2-C3-O4 -7°; C2-C3-O4-C5 -81°; C3-O4-C5-C6 163°; O4-C5-C6-C7 -2°; O4-C5-C8-C9 134° | 0.50 |
| 3 | C1-C2-C3-O4 -1°; C2-C3-O4-C5 174°; C3-O4-C5-C6 165°; O4-C5-C6-C7 132°; O4-C5-C8-C9 142° | 0.54 |
| 4 | C1-C2-C3-O4 7°; C2-C3-O4-C5 81°; C3-O4-C5-C6 76°; O4-C5-C6-C7 -121°; O4-C5-C8-C9 -18° | 0.65 |
| 5 | C1-C2-C3-O4 125°; C2-C3-O4-C5 174°; C3-O4-C5-C6 165°; O4-C5-C6-C7 133°; O4-C5-C8-C9 140° | 0.97 |

**C=CCO[C@@H](C=C)c1ccc(F)cc1**

| conformer | shape | ΔE (kcal/mol) |
| --- | --- | --- |
| 1 | C1-C2-C3-O4 125°; C2-C3-O4-C5 -66°; C3-O4-C5-C6 174°; O4-C5-C6-C7 2°; O4-C5-C8-C9 -55° | 0.00 |
| 2 | C1-C2-C3-O4 -7°; C2-C3-O4-C5 -81°; C3-O4-C5-C6 164°; O4-C5-C6-C7 -1°; O4-C5-C8-C9 132° | 0.50 |
| 3 | C1-C2-C3-O4 -3°; C2-C3-O4-C5 173°; C3-O4-C5-C6 168°; O4-C5-C6-C7 -2°; O4-C5-C8-C9 -45° | 0.58 |
| 4 | C1-C2-C3-O4 -126°; C2-C3-O4-C5 -180°; C3-O4-C5-C6 166°; O4-C5-C6-C7 133°; O4-C5-C8-C9 141° | 0.81 |
| 5 | C1-C2-C3-O4 126°; C2-C3-O4-C5 177°; C3-O4-C5-C6 169°; O4-C5-C6-C7 1°; O4-C5-C8-C9 -53° | 0.83 |

**C=CCO[C@@H](C=C)c1ccc(N)cc1**

| conformer | shape | ΔE (kcal/mol) |
| --- | --- | --- |
| 1 | C1-C2-C3-O4 126°; C2-C3-O4-C5 -66°; C3-O4-C5-C6 176°; O4-C5-C6-C7 2°; O4-C5-C8-C9 124° | 0.00 |
| 2 | C1-C2-C3-O4 126°; C2-C3-O4-C5 -66°; C3-O4-C5-C6 175°; O4-C5-C6-C7 1°; O4-C5-C8-C9 122° | 0.04 |
| 3 | C1-C2-C3-O4 -125°; C2-C3-O4-C5 -174°; C3-O4-C5-C6 173°; O4-C5-C6-C7 2°; O4-C5-C8-C9 124° | 0.72 |
| 4 | C1-C2-C3-O4 124°; C2-C3-O4-C5 175°; C3-O4-C5-C6 170°; O4-C5-C6-C7 1°; O4-C5-C8-C9 127° | 0.80 |
| 5 | C1-C2-C3-O4 -7°; C2-C3-O4-C5 -82°; C3-O4-C5-C6 164°; O4-C5-C6-C7 133°; O4-C5-C8-C9 138° | 0.89 |